**Conformers (computed, isolated molecules, atoms numbered as in the SMILES, hydrogens last, ±0.1 kcal/mol)**

Cc1ccc(C[C@@H](C=O)CC(=O)O)cc1

conformer,shape,relative energy (kcal/mol)
1,C4-C5-C6-C7 105°; C5-C6-C7-C8 173°; C6-C7-C8-O9 112°; C6-C7-C10-C11 172°; C7-C10-C11-O12 -14°,0.00
2,C4-C5-C6-C7 77°; C5-C6-C7-C8 -77°; C6-C7-C8-O9 130°; C6-C7-C10-C11 66°; C7-C10-C11-O12 9°,0.27
3,C4-C5-C6-C7 72°; C5-C6-C7-C8 67°; C6-C7-C8-O9 126°; C6-C7-C10-C11 73°; C7-C10-C11-O12 11°,0.58
4,C4-C5-C6-C7 -98°; C5-C6-C7-C8 -82°; C6-C7-C8-O9 -9°; C6-C7-C10-C11 67°; C7-C10-C11-O12 11°,0.99
5,C4-C5-C6-C7 -79°; C5-C6-C7-C8 162°; C6-C7-C8-O9 123°; C6-C7-C10-C11 -52°; C7-C10-C11-O12 110°; hydrogen bond O13-H···O9 1.82 Å,1.50

CSCOCCc1ccccc1

conformer,shape,relative energy (kcal/mol)
1,C1-S2-C3-O4 -67°; S2-C3-O4-C5 -74°; C3-O4-C5-C6 176°; O4-C5-C6-C7 177°; C5-C6-C7-C8 -94°,0.00
2,C1-S2-C3-O4 65°; S2-C3-O4-C5 72°; C3-O4-C5-C6 177°; O4-C5-C6-C7 -67°; C5-C6-C7-C8 80°,0.21
3,C1-S2-C3-O4 -64°; S2-C3-O4-C5 -74°; C3-O4-C5-C6 -105°; O4-C5-C6-C7 63°; C5-C6-C7-C8 84°,0.59
4,C1-S2-C3-O4 64°; S2-C3-O4-C5 72°; C3-O4-C5-C6 82°; O4-C5-C6-C7 178°; C5-C6-C7-C8 93°,0.94
5,C1-S2-C3-O4 67°; S2-C3-O4-C5 -169°; C3-O4-C5-C6 172°; O4-C5-C6-C7 -64°; C5-C6-C7-C8 -91°,1.39